Computed bond dissociation enthalpies (isolated molecules, 298.15 K, some bonds left out, ±0.5 kcal/mol):

NC(=O)n1cnc(Cl)n1

| bond | radicals formed | bond dissociation enthalpy (kcal/mol) |
| --- | --- | --- |
| C-N | N[C]=O + ClC1=N[N]C=N1 | 96.2 |
| C-Cl | NC(=O)n1cn[c]n1 + [Cl] (chlorine atom) | 100.1 |
| C-N | [NH2] (amino radical) + O=[C]n1cnc(Cl)n1 | 108.9 |
| N-H | [NH]C(=O)n1cnc(Cl)n1 + [H] (hydrogen atom) | 117.8 |
| C-H | NC(=O)n1[c]nc(Cl)n1 + [H] (hydrogen atom) | 120.6 |

NCN=CCBr

| bond | radicals formed | bond dissociation enthalpy (kcal/mol) |
| --- | --- | --- |
| C-Br | [CH2]C=NCN + [Br] (bromine atom) | 59.0 |
| C-N | [CH2]N + [N]=CCBr | 72.5 |
| C-H | N[CH]N=CCBr + [H] (hydrogen atom) | 74.9 |
| C-N | [NH2] (amino radical) + [CH2]N=CCBr | 76.0 |
| C-H | NCN=C[CH]Br + [H] (hydrogen atom) | 88.8 |
| C-C | [CH]=NCN + [CH2]Br | 89.1 |
| C-H | NCN=[C]CBr + [H] (hydrogen atom) | 98.8 |
| N-H | [NH]CN=CCBr + [H] (hydrogen atom) | 101.7 |

CC(=O)NC1CC(=O)NC1=O

| bond | radicals formed | bond dissociation enthalpy (kcal/mol) |
| --- | --- | --- |
| C-H | CC(=O)N[C]1CC(=O)NC1=O + [H] (hydrogen atom) | 83.0 |
| C-N | CC([NH])=O + O=C1[CH]CC(=O)N1 | 89.8 |
| C-C | [CH3] (methyl radical) + O=[C]NC1CC(=O)NC1=O | 90.0 |
| C-N | C[C]=O (acetyl radical) + [NH]C1CC(=O)NC1=O | 96.2 |
| C-H | CC(=O)NC1[CH]C(=O)NC1=O + [H] (hydrogen atom) | 96.9 |
| C-H | [CH2]C(=O)NC1CC(=O)NC1=O + [H] (hydrogen atom) | 98.4 |
| N-H | CC(=O)[N]C1CC(=O)NC1=O + [H] (hydrogen atom) | 107.6 |

CSC(CCN)C(=O)NCCl

| bond | radicals formed | bond dissociation enthalpy (kcal/mol) |
| --- | --- | --- |
| C-S | C[S] + NCC[CH]C(=O)NCCl | 66.8 |
| C-S | [CH3] (methyl radical) + NCCC([S])C(=O)NCCl | 72.4 |
| C-Cl | [CH2]NC(=O)C(CCN)SC + [Cl] (chlorine atom) | 77.1 |
| C-C | CS[CH]C(=O)NCCl + [CH2]CN | 79.0 |
| C-C | [CH2]C(SC)C(=O)NCCl + [CH2]N | 81.8 |
| C-C | CS[CH]CCN + O=[C]NCCl | 82.1 |
| C-H | CS[C](CCN)C(=O)NCCl + [H] (hydrogen atom) | 84.7 |
| C-N | [CH2]CC(SC)C(=O)NCCl + [NH2] (amino radical) | 85.0 |
| C-H | CSC(C[CH]N)C(=O)NCCl + [H] (hydrogen atom) | 91.4 |
| C-H | CSC(CCN)C(=O)N[CH]Cl + [H] (hydrogen atom) | 95.1 |
| C-H | [CH2]SC(CCN)C(=O)NCCl + [H] (hydrogen atom) | 95.4 |
| C-N | CSC(CCN)C([NH])=O + [CH2]Cl | 95.7 |
| C-N | CSC([C]=O)CCN + [NH]CCl | 96.9 |
| C-H | CSC([CH]CN)C(=O)NCCl + [H] (hydrogen atom) | 98.7 |
| N-H | CSC(CC[NH])C(=O)NCCl + [H] (hydrogen atom) | 98.9 |
| N-H | CSC(CCN)C(=O)[N]CCl + [H] (hydrogen atom) | 110.0 |

O=C(NCc1ccccc1)c1cccc(Cl)c1

| bond | radicals formed | bond dissociation enthalpy (kcal/mol) |
| --- | --- | --- |
| C-H | O=C(N[CH]c1ccccc1)c1cccc(Cl)c1 + [H] (hydrogen atom) | 82.2 |
| C-N | [NH]C(=O)c1cccc(Cl)c1 + [CH2]c1ccccc1 (benzyl radical) | 82.6 |
| C-C | [CH2]NC(=O)c1cccc(Cl)c1 + [c]1ccccc1 (phenyl radical) | 95.9 |
| C-Cl | O=C(NCc1ccccc1)c1c[c]ccc1 + [Cl] (chlorine atom) | 96.6 |
| C-N | O=[C]c1cccc(Cl)c1 + [NH]Cc1ccccc1 | 97.3 |
| C-C | O=[C]NCc1ccccc1 + Clc1c[c]ccc1 | 101.1 |
| N-H | O=C([N]Cc1ccccc1)c1cccc(Cl)c1 + [H] (hydrogen atom) | 106.3 |
| C-H | O=C(NCc1ccccc1)c1[c]ccc(Cl)c1 + [H] (hydrogen atom) | 111.6 |
| C-H | O=C(NCc1[c]cccc1)c1cccc(Cl)c1 + [H] (hydrogen atom) | 112.4 |
| C-H | O=C(NCc1ccccc1)c1[c]c(Cl)ccc1 + [H] (hydrogen atom) | 112.5 |
| C-H | O=C(NCc1c[c]ccc1)c1cccc(Cl)c1 + [H] (hydrogen atom) | 112.5 |
| C-H | O=C(NCc1cc[c]cc1)c1cccc(Cl)c1 + [H] (hydrogen atom) | 112.8 |
| C-H | O=C(NCc1ccccc1)c1c[c]cc(Cl)c1 + [H] (hydrogen atom) | 113.0 |
| C-H | O=C(NCc1ccccc1)c1cc[c]c(Cl)c1 + [H] (hydrogen atom) | 114.6 |

CS(=O)c1ccc(N)o1

| bond | radicals formed | bond dissociation enthalpy (kcal/mol) |
| --- | --- | --- |
| C-S | [CH3] (methyl radical) + Nc1ccc([S]=O)o1 | 50.7 |
| C-S | C[S]=O + Nc1cc[c]o1 | 72.0 |
| N-H | CS(=O)c1ccc([NH])o1 + [H] (hydrogen atom) | 79.7 |
| C-H | [CH2]S(=O)c1ccc(N)o1 + [H] (hydrogen atom) | 102.2 |
| C-N | CS(=O)c1cc[c]o1 + [NH2] (amino radical) | 112.6 |
| C-H | CS(=O)c1[c]cc(N)o1 + [H] (hydrogen atom) | 120.2 |
| C-H | CS(=O)c1c[c]c(N)o1 + [H] (hydrogen atom) | 120.9 |